Computed tautomeric equilibria (isolated molecules, 298.15 K, ±0.4 to 0.8 kcal/mol)

| tautomer A | tautomer B | ΔH (A to B) (kcal/mol) | ΔG (A to B) (kcal/mol) |
| --- | --- | --- | --- |
| CC(=O)NCCc1cccc(NC(C)=O)c1 | C=C(O)NCCc1cccc(NC(=C)O)c1 | 50.5 | 51.3 |
| CC(=O)NCCc1cccc(NC(C)=O)c1 | C=C(O)NCCc1cccc(NC(C)=O)c1 | 27.4 | 28.1 |
| CC(=O)NCCc1cccc(NC(C)=O)c1 | C=C(O)Nc1cccc(CCNC(C)=O)c1 | 26.3 | 26.4 |
| CC(=O)NCCc1cccc(NC(C)=O)c1 | C=C(O)NCCc1cccc(N=C(C)O)c1 | 37.4 | 37.6 |
| CC(=O)NCOC(=O)C(O)F | CC(O)=NCOC(O)C(=O)F | 20.0 | 20.6 |
| CC(=O)NCOC(=O)C(O)F | C=C(O)NCOC(O)C(=O)F | 32.0 | 32.8 |
| CC(=O)NCOC(=O)C(O)F | CC(=O)NCOC(O)=C(O)F | 29.9 | 30.4 |
| CC(=O)NCOC(=O)C(O)F | C=C(O)NCOC(=O)C(O)F | 24.8 | 26.2 |
| CC(=O)NCC=NCCc1ccccc1 | CC(O)=NCC=NCCc1ccccc1 | 13.2 | 14.5 |
| CC(=O)NCC=NCCc1ccccc1 | C=C(O)NCC=NCCc1ccccc1 | 27.6 | 28.0 |
| CC(=O)Nc1ccc(C#N)nn1 | CC(=O)N=c1ccc(C#N)n[nH]1 | 5.7 | 6.4 |
| CC(=O)Nc1ccc(C#N)nn1 | C=C(O)Nc1ccc(C#N)nn1 | 22.5 | 23.4 |
| CC(=O)Nc1ccc(C#N)nn1 | CC(O)=Nc1ccc(C#N)nn1 | 6.0 | 6.8 |
| CC(=O)Nc1ccc(C#N)nn1 | C=C(O)N=c1ccc(C#N)n[nH]1 | 28.2 | 29.0 |
| CNC(=O)C(N)CF | CNC(O)C(=N)CF | 21.8 | 22.8 |
| CNC(=O)C(N)CF | CN=C(O)C(N)CF | 13.2 | 13.5 |
| CNC(=O)C(N)CF | CNC(O)=C(N)CF | 23.6 | 24.0 |
| CNC(=O)C(N)CF | CNC(O)C(N)=CF | 26.2 | 26.9 |
| CSC(NC(C)=O)c1ccccc1 | CSC(N=C(C)O)c1ccccc1 | 11.0 | 12.1 |
| CSC(NC(C)=O)c1ccccc1 | C=C(O)NC(SC)c1ccccc1 | 23.9 | 25.1 |
| CC(=O)CC(=S)c1ccc(Cl)cc1 | C=C(O)C=C(S)c1ccc(Cl)cc1 | 12.5 | 12.5 |
| CC(=O)CC(=S)c1ccc(Cl)cc1 | CC(=O)C=C(S)c1ccc(Cl)cc1 | -3.5 | -3.6 |
| CC(=O)CC(=S)c1ccc(Cl)cc1 | CC(O)=CC(=S)c1ccc(Cl)cc1 | -4.7 | -3.9 |
| CC(=O)CC(=S)c1ccc(Cl)cc1 | C=C(O)CC(=S)c1ccc(Cl)cc1 | 13.0 | 13.4 |
| CC(=O)OCC(=O)NC[SiH3] | CC(=O)OC=C(O)NC[SiH3] | 24.9 | 25.8 |
| CC(=O)OCC(=O)NC[SiH3] | CC(=O)OCC(O)=NC[SiH3] | 10.6 | 11.8 |
| CC(=O)OCC(=O)NC[SiH3] | C=C(O)OC=C(O)NC[SiH3] | 51.5 | 52.3 |
| CC(=O)OCC(=O)NC[SiH3] | C=C(O)OCC(O)=NC[SiH3] | 39.7 | 41.4 |
| CS(=O)(=O)c1cc(C#Cc2cnnnc2)c(O)nn1 | CS(=O)(=O)C1=CC(C#Cc2cnnnc2)C(=O)N=N1 | 36.6 | 36.1 |
| CS(=O)(=O)c1cc(C#Cc2cnnnc2)c(O)nn1 | CS(=O)(=O)c1cc(C#Cc2cnnnc2)c(=O)[nH]n1 | -5.3 | -5.4 |
| CC(=O)OC1CN(F)CCO1 | C=C(O)OC1CN(F)CCO1 | 25.5 | 26.5 |
| CC(=O)COCC1CC1 | C=C(O)COCC1CC1 | 9.7 | 10.8 |
| CC(=O)COCC1CC1 | CC(O)=COCC1CC1 | 7.0 | 7.5 |